## Reaction energies (computed, gas phase, 298.15 K, ±3 kJ/mol)

reaction: type; reaction enthalpy (kJ/mol); Gibbs energy of reaction (kJ/mol)
- CN(C(=O)C1COSC1O)C(N)(NO)c1nnsn1 + Cl → CN(C(=O)C1COSC1Cl)C(N)(NO)c1nnsn1 + O: reverse of the exchange of chlorine for hydroxyl; -12.7; -14.4
- CC1COSC1Cl + CN(C=O)C(N)(NO)c1nnsn1 → CN(C(=O)C1COSC1Cl)C(N)(NO)c1nnsn1 + C: reverse of the exchange of groups with methane; -16.1; -1.5
- NC(NO)(c1nnsn1)N(CCl)C(=O)C1COSC1Cl + Cl → CN(C(=O)C1COSC1Cl)C(N)(NO)c1nnsn1 + ClCl: reverse of the chlorination of a saturated carbon; 131.1; 124.1
- CNC(N)(NO)c1nnsn1 + O=C(O)C1COSC1Cl → CN(C(=O)C1COSC1Cl)C(N)(NO)c1nnsn1 + O: reverse of the hydrolysis of the C(=O)-N bond; -3.5; 9.9
- CN(C(=O)C1C(Cl)OSC1Cl)C(N)(NO)c1nnsn1 + Cl → CN(C(=O)C1COSC1Cl)C(N)(NO)c1nnsn1 + ClCl: reverse of the chlorination of a saturated carbon; 121.1; 117.0
- CN(C(=O)C1=CSOC1)C(N)(NO)c1nnsn1 + Cl → CN(C(=O)C1COSC1Cl)C(N)(NO)c1nnsn1: reverse of the loss of hydrogen chloride; -38.6; 4.6
- CNS(=O)(=O)c1cccc(SC)c1[N+](=O)[O-] + O → CNS(=O)(=O)c1cccc(SC)c1 + O[N+](=O)[O-]: reverse of the nitration of the aromatic ring with nitric acid; 92.6; 85.2
- CNS(=O)(=O)c1ccc([N+](=O)[O-])c(SC)c1 + O → CNS(=O)(=O)c1cccc(SC)c1 + O[N+](=O)[O-]: reverse of the nitration of the aromatic ring with nitric acid; 92.8; 88.4
- CNS(=O)(=O)c1cc(SC)ccc1Cl + Cl → CNS(=O)(=O)c1cccc(SC)c1 + ClCl: reverse of the chlorination of the aromatic ring; 112.3; 109.3
- CNS(=O)(=O)c1cccc(SCCl)c1 + Cl → CNS(=O)(=O)c1cccc(SC)c1 + ClCl: reverse of the chlorination of a saturated carbon; 109.3; 105.2
- CSc1cccc(S(=O)(=O)NCCl)c1 + Cl → CNS(=O)(=O)c1cccc(SC)c1 + ClCl: reverse of the chlorination of a saturated carbon; 125.5; 121.1
- CNS(=O)(=O)c1cccc(SC)c1Cl + Cl → CNS(=O)(=O)c1cccc(SC)c1 + ClCl: reverse of the chlorination of the aromatic ring; 102.5; 99.7
- CNS(=O)(=O)c1cccc(S(C)=O)c1 + O → CNS(=O)(=O)c1cccc(SC)c1 + OO: reverse of the oxidation of the sulfur atom with hydrogen peroxide; 208.7; 202.6
- FC=CNC(c1ccncc1)C1CC=CCC1 → C=CC(NC=CF)c1ccncc1 + C=CC=C: reverse of the Diels-Alder reaction with 1,3-butadiene; 168.8; 105.9
- C=CC(NC(Br)C(F)Br)c1ccncc1 → C=CC(NC=CF)c1ccncc1 + BrBr: reverse of the addition of bromine to the C=C bond; 124.4; 73.6
- OCCC(NC=CF)c1ccncc1 → C=CC(NC=CF)c1ccncc1 + O: reverse of the addition of water to the C=C bond; 41.8; -5.5
- C=CC(Cl)(NC=CF)c1ccncc1 + Cl → C=CC(NC=CF)c1ccncc1 + ClCl: reverse of the chlorination of a saturated carbon; 132.4; 127.1
- C=C + CC(NC=CF)c1ccncc1 → C=CC(NC=CF)c1ccncc1 + C: reverse of the exchange of groups with methane; -16.2; -12.8
- C=CCNC=CF + Cc1ccncc1 → C=CC(NC=CF)c1ccncc1 + C: reverse of the exchange of groups with methane; -17.2; -5.2
- CC(Br)C(NC=CF)c1ccncc1 → C=CC(NC=CF)c1ccncc1 + Br: reverse of the addition of hydrogen bromide to the C=C bond; 73.7; 26.1
- C=CC(NCCF)c1ccncc1 → C=CC(NC=CF)c1ccncc1 + [H][H]: reverse of the hydrogenation of the C=C bond; 105.6; 67.0
- C#CCCC(O)(O)CC(O)Cl + Cl → C#CCCC(O)(O)CCO + ClCl: reverse of the chlorination of a saturated carbon; 135.2; 135.8
- C#CC(Cl)CC(O)(O)CCO + Cl → C#CCCC(O)(O)CCO + ClCl: reverse of the chlorination of a saturated carbon; 104.2; 102.5
- C#CCCC(O)=CCO + O → C#CCCC(O)(O)CCO: reverse of the loss of water; -69.7; -17.5
- C#CCC=C(O)CCO + O → C#CCCC(O)(O)CCO: reverse of the loss of water; -73.4; -21.4
- C#CCCC(O)(O)CC=O + [H][H] → C#CCCC(O)(O)CCO: reverse of the loss of hydrogen from the alcohol; -81.0; -42.1
- C=CCCC(O)(O)CCO → C#CCCC(O)(O)CCO + [H][H]: reverse of the hydrogenation of the C#C bond to C=C; 161.9; 128.3
- C#CCCC + OCCC(O)O → C#CCCC(O)(O)CCO + C: reverse of the exchange of groups with methane; -36.9; -24.1
- C#CCC + CC(O)(O)CCO → C#CCCC(O)(O)CCO + C: reverse of the exchange of groups with methane; -14.3; -2.8
- CC + NCC(=O)NCC1CC1 → CC(N)C(=O)NCC1CC1 + C: reverse of the exchange of groups with methane; -24.3; -18.9
- CC(N)C(=O)O + NCC1CC1 → CC(N)C(=O)NCC1CC1 + O: reverse of the hydrolysis of the C(=O)-N bond; -36.6; -28.4
- CC(N)C(=O)NCC1CC1Cl + Cl → CC(N)C(=O)NCC1CC1 + ClCl: reverse of the chlorination of a saturated carbon; 120.6; 117.6
- CC(N)(Cl)C(=O)NCC1CC1 + Cl → CC(N)C(=O)NCC1CC1 + ClCl: reverse of the chlorination of a saturated carbon; 134.8; 132.4
- CC(C)CNC(=O)C(C)N → CC(N)C(=O)NCC1CC1 + [H][H]: reverse of the opening of the three-membered ring with hydrogen; 158.9; 126.0
- CCCCNC(=O)C(C)N → CC(N)C(=O)NCC1CC1 + [H][H]: reverse of the opening of the three-membered ring with hydrogen; 148.5; 115.9
- CC(=O)NCC1CC1 + CCN → CC(N)C(=O)NCC1CC1 + C: reverse of the exchange of groups with methane; -31.7; -18.1
- O=S(=O)(NCBr)C(Cl)C1CC1 + Cl → O=S(=O)(CC1CC1)NCBr + ClCl: reverse of the chlorination of a saturated carbon; 95.0; 93.8
- O=S(=O)(CC1(Cl)CC1)NCBr + Cl → O=S(=O)(CC1CC1)NCBr + ClCl: reverse of the chlorination of a saturated carbon; 115.8; 111.2
- O=S(=O)(CC1CC1)NCCl + Br → O=S(=O)(CC1CC1)NCBr + Cl: reverse of the exchange of bromine for chlorine; -10.6; -9.5
- CCCCS(=O)(=O)NCBr → O=S(=O)(CC1CC1)NCBr + [H][H]: reverse of the opening of the three-membered ring with hydrogen; 150.9; 119.5
- NCNS(=O)(=O)CC1CC1 + Br → O=S(=O)(CC1CC1)NCBr + N: reverse of the exchange of bromine for amino; -12.6; -13.4
- CC1CC1 + CS(=O)(=O)NCBr → O=S(=O)(CC1CC1)NCBr + C: reverse of the exchange of groups with methane; -19.5; -8.8
- CC(C)CS(=O)(=O)NCBr → O=S(=O)(CC1CC1)NCBr + [H][H]: reverse of the opening of the three-membered ring with hydrogen; 151.5; 117.4